**Acidities, calculated (isolated molecules, 298.15 K, ±0.02 eV)**

CC(CCCO)C(=O)O

| ion formed | atom | deprotonation enthalpy (eV) |
| --- | --- | --- |
| CC(CCCO)C(=O)[O-] | O | 14.468 |
| C[C-](CCCO)C(=O)O | C | 15.879 |

Brc1nc(C2CC2)c[nH]1

| ion formed | atom | deprotonation enthalpy (eV) |
| --- | --- | --- |
| Brc1nc(C2CC2)c[n-]1 | N | 14.645 |

ON=CC(O)OB(O)c1cncs1

| ion formed | atom | deprotonation enthalpy (eV) |
| --- | --- | --- |
| [O-]B(OC(O)C=NO)c1cncs1 | O | 14.377 |
| [O-]C(C=NO)OB(O)c1cncs1 | O | 14.636 |